**Bonds broken and formed, calculated (gas phase, 298.15 K, bond dissociation enthalpies in kJ/mol, from a machine-learned potential, ±2 kJ/mol)**

CC(=O)Nc1cccc(C(C)=O)c1 + N -> CC(=O)c1cccc(N)c1 + CC(N)=O: ΔH 5.6 kJ/mol
  broken: C-N in CC(=O)Nc1cccc(C(C)=O)c1 461.6, N-H in N 448.6
  formed: C-N in CC(=O)c1cccc(N)c1 437.7, N-H in CC(N)=O 466.9

Nc1cccc(C(=O)O)c1 + C -> Cc1ccc(C(=O)O)cc1N + [H][H]: ΔH 38.3 kJ/mol
  broken: C-H in Nc1cccc(C(=O)O)c1 474.0, C-H in C 438.0
  formed: C-C in Cc1ccc(C(=O)O)cc1N 438.3, H-H in [H][H] 435.4